Bonds broken and formed (computed, gas phase, 298.15 K, bond dissociation enthalpies in kJ/mol, from a machine-learned potential, ±2 kJ/mol)

O=C1CCC(C(F)(F)F)CC1CO + N (ammonia) → NO (hydroxylamine) + CC1CC(C(F)(F)F)CCC1=O
Broken: O-C in O=C1CCC(C(F)(F)F)CC1CO 404.2, N-H in N (ammonia) 448.6
Formed: O-N in NO (hydroxylamine) 265.9, C-H in CC1CC(C(F)(F)F)CCC1=O 427.8
ΔH = 852.8 - 693.7 = 159.1 kJ/mol

O=C1CCC(C(F)(F)F)CC1Cc1ccccc1 + ClCl (chlorine) → O=C1CCC(C(F)(F)F)CC1CCl + Clc1ccccc1 (chlorobenzene)
Broken: C-C in O=C1CCC(C(F)(F)F)CC1Cc1ccccc1 434.4, Cl-Cl in ClCl (chlorine) 242.0
Formed: C-Cl in O=C1CCC(C(F)(F)F)CC1CCl 355.2, C-Cl in Clc1ccccc1 (chlorobenzene) 405.4
ΔH = 676.4 - 760.6 = -84.2 kJ/mol

O=C1CCC(C(F)(F)F)CC1F + F (hydrogen fluoride) → O=C1CCC(F)CC1F + FC(F)F (fluoroform)
Broken: C-C in O=C1CCC(C(F)(F)F)CC1F 418.3, F-H in F (hydrogen fluoride) 570.3
Formed: C-F in O=C1CCC(F)CC1F 479.2, C-H in FC(F)F (fluoroform) 446.1
ΔH = 988.6 - 925.3 = 63.3 kJ/mol